## Reaction thermochemistry, calculated (isolated molecules, 298.15 K, machine-learned potential, ±0.6 kcal/mol)

{"reaction": "FC1CC(S)CC1Cl + Cl -> FC1CCC(S)C1 + ClCl", "type": "reverse of the chlorination of a saturated carbon", "reaction_enthalpy_kcal_per_mol": 29.9, "delta_g_kcal_per_mol": 28.8}
{"reaction": "FC1(Cl)CCC(S)C1 + Cl -> FC1CCC(S)C1 + ClCl", "type": "reverse of the chlorination of a saturated carbon", "reaction_enthalpy_kcal_per_mol": 31.6, "delta_g_kcal_per_mol": 30.8}